# Computed reaction thermochemistry (isolated molecules, 298.15 K, machine-learned potential, ±3 kJ/mol)

{"reaction": "O=C(O)COC(=O)CS + C ⇌ CCOC(=O)CS + O=CO", "type": "exchange of groups with methane", "heat_of_reaction_kj_per_mol": 24.1}
{"reaction": "O=C(O)COC(=O)CS + C ⇌ CC(=O)OCC(=O)O + CS", "type": "exchange of groups with methane", "heat_of_reaction_kj_per_mol": 3.4}